Isomers of C7H9NO2 (computed, isolated molecules, 298.15 K, ±0.5 kcal/mol)

{"isomer": "C#CC[C@H]1C(=O)N[C@@H]1CO", "relative_enthalpy_kcal_per_mol": 43.4}
{"isomer": "C#C[C@H](O)/C=C\\NC(C)=O", "relative_enthalpy_kcal_per_mol": 39.6}
{"isomer": "C#CC[C@H]1O[C@@H]1NC(C)=O", "relative_enthalpy_kcal_per_mol": 49.6}
{"isomer": "C#CC[C@H]1C(=O)N[C@@H]1OC", "relative_enthalpy_kcal_per_mol": 49.9}
{"isomer": "C=C/N=C/C=C/CC(=O)O", "relative_enthalpy_kcal_per_mol": 15.1}
{"isomer": "C=CC/C=C/C=C/[N+](=O)[O-]", "relative_enthalpy_kcal_per_mol": 92.2}
{"isomer": "COC/C=C/C(=O)CC#N", "relative_enthalpy_kcal_per_mol": 29.7}
{"isomer": "C#CN1CC[C@H](O)CC1=O", "relative_enthalpy_kcal_per_mol": 34.6}
{"isomer": "C=C[C@](O)(C#N)C[C@@H]1CO1", "relative_enthalpy_kcal_per_mol": 45.9}
{"isomer": "N#CCCC(=O)/C=C/CO", "relative_enthalpy_kcal_per_mol": 16.8}
{"isomer": "COc1cccc(N)c1O", "relative_enthalpy_kcal_per_mol": 0.0}
{"isomer": "OC[C@H]1CN1c1ccco1", "relative_enthalpy_kcal_per_mol": 42.6}